Enthalpies of isomers (computed, isolated molecules, 298.15 K, ±1.2 kJ/mol):

C6H8N2

isomer: relative enthalpy (kJ/mol)
C=CC[C@H]1N[C@@H]1C#N: 167.0
C=C(/C=C/C#N)CN: 98.6
CC(C)(C#N)CC#N: 0.0

C6H17NO2Si

C[Si](C)(C)[C@H](O)[C@@H](O)CN: 0.0
C[Si](C)(C)[C@H](O)[C@H](O)CN: 2.4